Reaction energies, calculated (gas phase, 298.15 K, from a machine-learned potential, ±0.5 kcal/mol)

reaction                                                type                                                                ΔH (kcal/mol)  ΔG (kcal/mol)
CCC=CCN + Br -> CCC=CCBr + N                            reverse of the exchange of bromine for amino                        -5.9           -6.4
CCCC(O)CBr -> CCC=CCBr + O                              reverse of the addition of water to the C=C bond                    11.4           -0.1
CCC(Br)CCBr -> CCC=CCBr + Br                            reverse of the addition of hydrogen bromide to the C=C bond         18.5           7.0
CCC(O)CCBr -> CCC=CCBr + O                              reverse of the addition of water to the C=C bond                    11.2           -0.3
C=CCNS(=O)(=O)C(C)Cl + Cl -> C=CCNS(=O)(=O)CC + ClCl    reverse of the chlorination of a saturated carbon                   26.9           26.1
CCS(=O)(=O)NCCCO -> C=CCNS(=O)(=O)CC + O                reverse of the addition of water to the C=C bond                    12.4           0.0
CCS(=O)(=O)NCC1CC=CCC1 -> C=CCNS(=O)(=O)CC + C=CC=C     reverse of the Diels-Alder reaction with 1,3-butadiene              40.1           24.9
CCS(=O)(=O)NCC(Br)CBr -> C=CCNS(=O)(=O)CC + BrBr        reverse of the addition of bromine to the C=C bond                  30.4           18.3
CCSC + NC=S -> CSCC(N)=S + C                            reverse of the exchange of groups with methane                      -9.9           -7.4
CS(=O)CC(N)=S + O -> CSCC(N)=S + OO                     reverse of the oxidation of the sulfur atom with hydrogen peroxide  54.3           52.3
NC(=S)CSCCl + Cl -> CSCC(N)=S + ClCl                    reverse of the chlorination of a saturated carbon                   26.1           25.4
Fc1nsc(Cl)n1 + Cl -> Fc1ncsn1 + ClCl                    reverse of the chlorination of the aromatic ring                    26.1           25.6
O=[N+]([O-])c1nc(F)ns1 + O -> Fc1ncsn1 + O[N+](=O)[O-]  reverse of the nitration of the aromatic ring with nitric acid      19.4           18.3
C#CCC + CCN -> C#CC(C)CN + C                            reverse of the exchange of groups with methane                      -4.9           -2.8
C=CC(C)CN -> C#CC(C)CN + [H][H]                         reverse of the hydrogenation of the C#C bond to C=C                 39.9           31.1
C#CC(CN)CCl + Cl -> C#CC(C)CN + ClCl                    reverse of the chlorination of a saturated carbon                   27.8           27.4
C#CC(C)C(N)Cl + Cl -> C#CC(C)CN + ClCl                  reverse of the chlorination of a saturated carbon                   34.9           34.0
CSc1ccc(C=NO)o1 + O -> CSc1ccc(C=O)o1 + NO              reverse of the oxime formation                                      13.5           11.6
CSc1cc(Cl)c(C=O)o1 + Cl -> CSc1ccc(C=O)o1 + ClCl        reverse of the chlorination of the aromatic ring                    25.6           25.1
C=O + CSc1ccc(C)o1 -> CSc1ccc(C=O)o1 + C                reverse of the exchange of groups with methane                      -10.8          -9.5
O=Cc1ccc(SCCl)o1 + Cl -> CSc1ccc(C=O)o1 + ClCl          reverse of the chlorination of a saturated carbon                   26.4           25.7
N + O=C(O)C1=NOCC1 -> NC(=O)C1=NOCC1 + O                reverse of the hydrolysis of the C(=O)-N bond                       -5.0           -5.6
NC(=O)C1=NOCC1Cl + Cl -> NC(=O)C1=NOCC1 + ClCl          reverse of the chlorination of a saturated carbon                   26.8           25.9
NC(=O)C1=NOC(Cl)C1 + Cl -> NC(=O)C1=NOCC1 + ClCl        reverse of the chlorination of a saturated carbon                   31.5           30.7
NC(=O)C1CCON1 -> NC(=O)C1=NOCC1 + [H][H]                reverse of the hydrogenation of the C=N bond                        12.6           3.1